Conformers (calculated, isolated molecules, atoms numbered as in the SMILES, hydrogens last, ±0.1 kcal/mol):

Cc1ccc(C[C@H](Cl)c2cccs2)cc1

conformer: shape, energy above the lowest (kcal/mol)
1: C4-C5-C6-C7 86°; C5-C6-C7-Cl8 -173°; C6-C7-C9-C10 -112°, 0.00
2: C4-C5-C6-C7 -92°; C5-C6-C7-Cl8 -175°; C6-C7-C9-C10 66°, 0.60
3: C4-C5-C6-C7 -82°; C5-C6-C7-Cl8 -65°; C6-C7-C9-C10 -128°, 1.12
4: C4-C5-C6-C7 85°; C5-C6-C7-Cl8 66°; C6-C7-C9-C10 93°, 1.19
5: C4-C5-C6-C7 -92°; C5-C6-C7-Cl8 68°; C6-C7-C9-C10 92°, 1.20

CC(=O)[C@H]1CCC[C@H](S)[C@H]1NC(=O)C1CCC1

1: C1-C2-C4-C5 145°; C7-C8-S9-H29 164°; C8-C10-N11-C12 -75°; C10-N11-C12-O13 7°; N11-C12-C14-C15 -109°; C2 on C4 equatorial; S9 on C8 axial; N11 on C10 axial; hydrogen bond N11-H···O3 2.27 Å, 0.00
2: C1-C2-C4-C5 77°; C7-C8-S9-H29 -173°; C8-C10-N11-C12 -155°; C10-N11-C12-O13 9°; N11-C12-C14-C15 -141°; C2 on C4 axial; S9 on C8 equatorial; N11 on C10 equatorial, 0.29
3: C1-C2-C4-C5 80°; C7-C8-S9-H29 51°; C8-C10-N11-C12 -155°; C10-N11-C12-O13 0°; N11-C12-C14-C15 -124°; C2 on C4 axial; S9 on C8 equatorial; N11 on C10 equatorial, 0.64
4: C1-C2-C4-C5 143°; C7-C8-S9-H29 164°; C8-C10-N11-C12 -76°; C10-N11-C12-O13 7°; N11-C12-C14-C15 163°; C2 on C4 equatorial; S9 on C8 axial; N11 on C10 axial; hydrogen bond N11-H···O3 2.26 Å, 0.70
5: C1-C2-C4-C5 147°; C7-C8-S9-H29 -49°; C8-C10-N11-C12 -81°; C10-N11-C12-O13 10°; N11-C12-C14-C15 75°; C2 on C4 equatorial; S9 on C8 axial; N11 on C10 axial; hydrogen bond N11-H···O3 2.29 Å, 1.75

CC(=O)[C@H]1CCC[C@@H](S)[C@@H]1NC(=O)C1CCC1

1: C1-C2-C4-C5 117°; C7-C8-S9-H29 52°; C8-C10-N11-C12 -60°; C10-N11-C12-O13 -11°; N11-C12-C14-C15 52°; C2 on C4 equatorial; S9 on C8 equatorial; N11 on C10 equatorial, 0.00
2: C1-C2-C4-C5 -73°; C7-C8-S9-H29 77°; C8-C10-N11-C12 104°; C10-N11-C12-O13 7°; N11-C12-C14-C15 97°; C2 on C4 equatorial; S9 on C8 equatorial; N11 on C10 equatorial, 0.29
3: C1-C2-C4-C5 -41°; C7-C8-S9-H29 172°; C8-C10-N11-C12 146°; C10-N11-C12-O13 -14°; N11-C12-C14-C15 52°; C2 on C4 equatorial; S9 on C8 equatorial; N11 on C10 equatorial, 0.79
4: C1-C2-C4-C5 144°; C7-C8-S9-H29 -51°; C8-C10-N11-C12 143°; C10-N11-C12-O13 10°; N11-C12-C14-C15 45°; C2 on C4 equatorial; S9 on C8 equatorial; N11 on C10 equatorial, 3.58

C=NOC(=O)COC(F)(F)F

1: C1-N2-O3-C4 -179°; N2-O3-C4-O5 180°; O3-C4-C6-O7 -178°; C4-C6-O7-C8 -97°; C6-O7-C8-F9 174°, 0.00
2: C1-N2-O3-C4 180°; N2-O3-C4-O5 -180°; O3-C4-C6-O7 -180°; C4-C6-O7-C8 -180°; C6-O7-C8-F9 -180°, 0.09
3: C1-N2-O3-C4 180°; N2-O3-C4-O5 -2°; O3-C4-C6-O7 -17°; C4-C6-O7-C8 -89°; C6-O7-C8-F9 172°, 0.62
4: C1-N2-O3-C4 -179°; N2-O3-C4-O5 0°; O3-C4-C6-O7 179°; C4-C6-O7-C8 180°; C6-O7-C8-F9 60°, 0.90
5: C1-N2-O3-C4 177°; N2-O3-C4-O5 -2°; O3-C4-C6-O7 -12°; C4-C6-O7-C8 174°; C6-O7-C8-F9 -62°, 0.99

15
C=NOC(=O)COC(F)(F)F conformer 1, 0.00 kcal/mol
C -2.7449 0.9979 1.5629
N -1.8309 0.5067 0.8304
O -0.8276 -0.0577 1.6510
C 0.2128 -0.5811 0.9315
O 1.1183 -1.0811 1.5177
C 0.0942 -0.4857 -0.5806
O 1.2211 -1.1004 -1.1840
C 2.1997 -0.2576 -1.5478
F 3.2255 -0.9695 -1.9634
F 2.5955 0.5370 -0.5520
F 1.8163 0.5519 -2.5459
H -3.5703 1.4596 1.0433
H -2.7056 0.9618 2.6452
H -0.0205 0.5486 -0.8949
H -0.7837 -1.0304 -0.9136

15
C=NOC(=O)COC(F)(F)F conformer 2, 0.09 kcal/mol
C -2.2265 -2.1440 -1.2358
N -1.3713 -1.3171 -0.7906
O -1.3764 -1.3572 0.6225
C -0.4755 -0.4928 1.1834
O -0.3933 -0.4422 2.3682
C 0.3406 0.3272 0.2096
O 1.1991 1.1387 0.9977
C 1.9987 1.9430 0.2848
F 2.7432 2.6342 1.1219
F 2.8053 1.2630 -0.5390
F 1.3114 2.8004 -0.4797
H -2.8364 -2.7576 -0.5836
H -2.3133 -2.2026 -2.3097
H -0.3178 0.9365 -0.4066
H 0.9122 -0.3296 -0.4430

15
C=NOC(=O)COC(F)(F)F conformer 3, 0.62 kcal/mol
C 0.1994 -2.4744 -1.9100
N 0.5065 -2.2704 -0.6941
O -0.0969 -1.0493 -0.2860
C 0.1700 -0.7553 1.0080
O 0.7962 -1.4149 1.7791
C -0.5031 0.5414 1.4203
O -0.9338 1.3633 0.3414
C -0.0144 2.2346 -0.1026
F -0.4760 2.8003 -1.1991
F 0.2434 3.1943 0.7921
F 1.1549 1.6491 -0.3786
H -0.4214 -1.7972 -2.4848
H 0.6007 -3.3763 -2.3462
H 0.1750 1.0723 2.0845
H -1.4005 0.2825 1.9760

15
C=NOC(=O)COC(F)(F)F conformer 4, 0.90 kcal/mol
C 0.2018 -0.3237 3.7403
N 0.8206 0.1514 2.7377
O 0.0718 -0.1374 1.5684
C 0.6767 0.3305 0.4358
O 1.7072 0.9139 0.3691
C -0.2289 -0.0466 -0.7150
O 0.3715 0.4410 -1.9029
C -0.3204 0.1751 -3.0197
F -1.5485 0.7068 -2.9978
F 0.3360 0.6789 -4.0427
F -0.4790 -1.1387 -3.2205
H -0.7393 -0.8550 3.6587
H 0.6749 -0.1657 4.6975
H -0.3337 -1.1308 -0.7472
H -1.2106 0.4004 -0.5616